**Reaction energies (computed, gas phase, 298.15 K, ±0.03 eV)**

reaction: heat of reaction (eV) | Gibbs energy of reaction (eV) | log10 K
CCNC(=O)NCC#N + water (O) -> ethylamine (CCN) + N#CCNC(=O)O: 0.207 | 0.151 | -2.6
CCNC(=O)NCC(C)=O + methane (C) -> ethane (CC) + CCNC(=O)NCC=O: 0.441 | 0.438 | -7.4
CCNC(=O)NCCO + water (O) -> CCNC(=O)O + ethanolamine (NCCO): 0.143 | 0.074 | -1.2